# Effects of one substituent, calculated (isolated molecules, 298.15 K, from a machine-learned potential, ±2 kJ/mol)

## Bond dissociation enthalpy

substituent	molecule	product	bond dissociation enthalpy (kJ/mol)
mercapto	O=C(NC(F)S)c1ccccc1	O=C([N]C(F)S)c1ccccc1 + [H]	441.8
methylthio	CSC(F)NC(=O)c1ccccc1	CSC(F)[N]C(=O)c1ccccc1 + [H]	443.8
tert-butyl	CC(C)(C)C(F)NC(=O)c1ccccc1	CC(C)(C)C(F)[N]C(=O)c1ccccc1 + [H]	448.1
isopropyl	CC(C)C(F)NC(=O)c1ccccc1	CC(C)C(F)[N]C(=O)c1ccccc1 + [H]	448.5
amino	NC(F)NC(=O)c1ccccc1	NC(F)[N]C(=O)c1ccccc1 + [H]	450.0
methyl	CC(F)NC(=O)c1ccccc1	CC(F)[N]C(=O)c1ccccc1 + [H]	450.1
dimethylamino	CN(C)C(F)NC(=O)c1ccccc1	CN(C)C(F)[N]C(=O)c1ccccc1 + [H]	450.2
H	O=C(NCF)c1ccccc1	O=C([N]CF)c1ccccc1 + [H]	451.2
vinyl	C=CC(F)NC(=O)c1ccccc1	C=CC(F)[N]C(=O)c1ccccc1 + [H]	452.8
carboxy	O=C(NC(F)C(=O)O)c1ccccc1	O=C([N]C(F)C(=O)O)c1ccccc1 + [H]	452.9
ethynyl	C#CC(F)NC(=O)c1ccccc1	C#CC(F)[N]C(=O)c1ccccc1 + [H]	457.3
methoxycarbonyl	COC(=O)C(F)NC(=O)c1ccccc1	COC(=O)C(F)[N]C(=O)c1ccccc1 + [H]	457.4
methylsulfonyl	CS(=O)(=O)C(F)NC(=O)c1ccccc1	CS(=O)(=O)C(F)[N]C(=O)c1ccccc1 + [H]	458.6
hydroxy	O=C(NC(O)F)c1ccccc1	O=C([N]C(O)F)c1ccccc1 + [H]	459.3
nitro	O=C(NC(F)[N+](=O)[O-])c1ccccc1	O=C([N]C(F)[N+](=O)[O-])c1ccccc1 + [H]	460.1
acetoxy	CC(=O)OC(F)NC(=O)c1ccccc1	CC(=O)OC(F)[N]C(=O)c1ccccc1 + [H]	462.3
carbamoyl	NC(=O)C(F)NC(=O)c1ccccc1	NC(=O)C(F)[N]C(=O)c1ccccc1 + [H]	464.0
fluoro	O=C(NC(F)F)c1ccccc1	O=C([N]C(F)F)c1ccccc1 + [H]	465.3
methoxy	COC(F)NC(=O)c1ccccc1	COC(F)[N]C(=O)c1ccccc1 + [H]	465.3
acetamido	CC(=O)NC(F)NC(=O)c1ccccc1	CC(=O)NC(F)[N]C(=O)c1ccccc1 + [H]	466.9

substituent	molecule	product	bond dissociation enthalpy (kJ/mol)
2-furyl	Fc1ccc(C(Cl)Cc2ccco2)cc1	Fc1ccc(C(Cl)[CH]c2ccco2)cc1 + [H]	361.7
acetamido	CC(=O)NCC(Cl)c1ccc(F)cc1	CC(=O)N[CH]C(Cl)c1ccc(F)cc1 + [H]	391.6
hydroxy	OCC(Cl)c1ccc(F)cc1	O[CH]C(Cl)c1ccc(F)cc1 + [H]	394.8
methyl	CCC(Cl)c1ccc(F)cc1	C[CH]C(Cl)c1ccc(F)cc1 + [H]	409.9
2-oxopropyl	CC(=O)CCC(Cl)c1ccc(F)cc1	CC(=O)C[CH]C(Cl)c1ccc(F)cc1 + [H]	417.2
H	CC(Cl)c1ccc(F)cc1	[CH2]C(Cl)c1ccc(F)cc1 + [H]	425.5

## Proton affinity

substituent	molecule	product	proton affinity (kJ/mol)
nitro	NCc1nccc([N+](=O)[O-])n1	NCc1nc([N+](=O)[O-])cc[nH+]1	895.9
methylsulfonyl	CS(=O)(=O)c1ccnc(CN)n1	CS(=O)(=O)c1cc[nH+]c(CN)n1	917.7
formyl	NCc1nccc(C=O)n1	NCc1nc(C=O)cc[nH+]1	927.0
bromo	NCc1nccc(Br)n1	NCc1nc(Br)cc[nH+]1	936.1
H	NCc1ncccn1	NCc1nccc[nH+]1	947.3
ethynyl	C#Cc1ccnc(CN)n1	C#Cc1cc[nH+]c(CN)n1	950.0
4-(trifluoromethyl)phenyl	NCc1nccc(-c2ccc(C(F)(F)F)cc2)n1	NCc1nc(-c2ccc(C(F)(F)F)cc2)cc[nH+]1	957.3
mercapto	NCc1nccc(S)n1	NCc1nc(S)cc[nH+]1	960.0
hydroxymethyl	NCc1nccc(CO)n1	NCc1nc(CO)cc[nH+]1	960.1
vinyl	C=Cc1ccnc(CN)n1	C=Cc1cc[nH+]c(CN)n1	967.6
methoxymethyl	COCc1ccnc(CN)n1	COCc1cc[nH+]c(CN)n1	969.2
isopropyl	CC(C)c1ccnc(CN)n1	CC(C)c1cc[nH+]c(CN)n1	969.2
dimethylphosphino	CP(C)c1ccnc(CN)n1	CP(C)c1cc[nH+]c(CN)n1	975.3
methoxy	COc1ccnc(CN)n1	COc1cc[nH+]c(CN)n1	976.4
4-methylphenyl	Cc1ccc(-c2ccnc(CN)n2)cc1	Cc1ccc(-c2cc[nH+]c(CN)n2)cc1	984.2
amino	NCc1nccc(N)n1	NCc1nc(N)cc[nH+]1	997.6